Conformers, calculated (isolated molecules, atoms numbered as in the SMILES, hydrogens last, machine-learned potential, ±0.4 kJ/mol)

C=C(C)/N=C\C=C/F:

{"conformer": "1", "shape": "C1-C2-N4-C5 -69°; N4-C5-C6-C7 179°", "energy_above_the_lowest_kj_per_mol": 0.0}
{"conformer": "2", "shape": "C1-C2-N4-C5 67°; N4-C5-C6-C7 -177°", "energy_above_the_lowest_kj_per_mol": 0.1}

C=C(C)/N=C\C=C\F:

{"conformer": "1", "shape": "C1-C2-N4-C5 70°; N4-C5-C6-C7 -180°", "energy_above_the_lowest_kj_per_mol": 0.0}
{"conformer": "2", "shape": "C1-C2-N4-C5 100°; N4-C5-C6-C7 -17°", "energy_above_the_lowest_kj_per_mol": 16.4}

CC(=O)OC[C@@H](F)CO:

{"conformer": "1", "shape": "C1-C2-O4-C5 180°; C2-O4-C5-C6 80°; O4-C5-C6-F7 64°; C5-C6-C8-O9 -55°; C6-C8-O9-H18 -63°", "energy_above_the_lowest_kj_per_mol": 0.0}
{"conformer": "2", "shape": "C1-C2-O4-C5 -179°; C2-O4-C5-C6 179°; O4-C5-C6-F7 174°; C5-C6-C8-O9 -56°; C6-C8-O9-H18 -61°", "energy_above_the_lowest_kj_per_mol": 2.6}
{"conformer": "3", "shape": "C1-C2-O4-C5 174°; C2-O4-C5-C6 -91°; O4-C5-C6-F7 -68°; C5-C6-C8-O9 -68°; C6-C8-O9-H18 -52°", "energy_above_the_lowest_kj_per_mol": 3.4}
{"conformer": "4", "shape": "C1-C2-O4-C5 180°; C2-O4-C5-C6 -178°; O4-C5-C6-F7 69°; C5-C6-C8-O9 -55°; C6-C8-O9-H18 -63°", "energy_above_the_lowest_kj_per_mol": 3.4}
{"conformer": "5", "shape": "C1-C2-O4-C5 178°; C2-O4-C5-C6 98°; O4-C5-C6-F7 167°; C5-C6-C8-O9 -180°; C6-C8-O9-H18 59°", "energy_above_the_lowest_kj_per_mol": 4.3}

O=C(Nc1ccccc1)C1CCC1:

{"conformer": "1", "shape": "O1-C2-N3-C4 0°; C2-N3-C4-C5 0°; O1-C2-C10-C11 51°", "energy_above_the_lowest_kj_per_mol": 0.0}
{"conformer": "2", "shape": "O1-C2-N3-C4 -1°; C2-N3-C4-C5 -1°; O1-C2-C10-C11 -117°", "energy_above_the_lowest_kj_per_mol": 2.6}
{"conformer": "3", "shape": "O1-C2-N3-C4 -3°; C2-N3-C4-C5 5°; O1-C2-C10-C11 82°", "energy_above_the_lowest_kj_per_mol": 3.4}
{"conformer": "4", "shape": "O1-C2-N3-C4 0°; C2-N3-C4-C5 179°; O1-C2-C10-C11 127°", "energy_above_the_lowest_kj_per_mol": 8.4}

Fc1ccc(/C=C/C=N/c2ccccc2)cc1:

{"conformer": "1", "shape": "C4-C5-C6-C7 3°; C6-C7-C8-N9 -180°; C8-N9-C10-C11 139°", "energy_above_the_lowest_kj_per_mol": 0.0}
{"conformer": "2", "shape": "C4-C5-C6-C7 -176°; C6-C7-C8-N9 3°; C8-N9-C10-C11 42°", "energy_above_the_lowest_kj_per_mol": 10.6}
{"conformer": "3", "shape": "C4-C5-C6-C7 -12°; C6-C7-C8-N9 -8°; C8-N9-C10-C11 138°", "energy_above_the_lowest_kj_per_mol": 10.8}

Fc1ccc(/C=C/C=N\c2ccccc2)cc1:

{"conformer": "1", "shape": "C4-C5-C6-C7 -1°; C6-C7-C8-N9 -178°; C8-N9-C10-C11 -115°", "energy_above_the_lowest_kj_per_mol": 0.0}
{"conformer": "2", "shape": "C4-C5-C6-C7 -2°; C6-C7-C8-N9 180°; C8-N9-C10-C11 -103°", "energy_above_the_lowest_kj_per_mol": 0.3}
{"conformer": "3", "shape": "C4-C5-C6-C7 5°; C6-C7-C8-N9 -20°; C8-N9-C10-C11 109°", "energy_above_the_lowest_kj_per_mol": 16.6}